Reaction enthalpies from bond strengths (calculated, isolated molecules, 298.15 K, bond dissociation enthalpies in kJ/mol, ±2 kJ/mol)

CC(C)(C)C(N)C(=O)O + hydrogen, [H][H] -> CC(C)(C)CC(=O)O + ammonia, N; broken C-N in CC(C)(C)C(N)C(=O)O 335.5, H-H in hydrogen, [H][H] 435.4; formed C-H in CC(C)(C)CC(=O)O 395.9, N-H in ammonia, N 448.6; ΔH 770.9 - 844.5 = -73.6 kJ/mol